**Calculated isomers (isolated molecules, 298.15 K, ±0.2 kcal/mol)**

C6H10ClNO

{"isomer": "OCC/N=C/C=C/CCl", "delta_h_relative_to_the_lowest_isomer_listed_kcal_per_mol": 0.0}
{"isomer": "OCC/N=C\\C=C\\CCl", "delta_h_relative_to_the_lowest_isomer_listed_kcal_per_mol": 3.0}
{"isomer": "OCC/N=C\\C=C/CCl", "delta_h_relative_to_the_lowest_isomer_listed_kcal_per_mol": 5.2}
{"isomer": "OCC/N=C/C=C\\CCl", "delta_h_relative_to_the_lowest_isomer_listed_kcal_per_mol": 2.1}

C8H12O4

{"isomer": "CC(=O)C[C@H]1COC(=O)[C@H]1CO", "delta_h_relative_to_the_lowest_isomer_listed_kcal_per_mol": 0.8}
{"isomer": "CC(=O)C[C@H]1COC(=O)[C@@H]1CO", "delta_h_relative_to_the_lowest_isomer_listed_kcal_per_mol": 0.0}